## Conformers of C[C@@H](S)CC(C)(C)C (computed, gas phase, atoms numbered as in the SMILES, hydrogens last, ±0.1 kcal/mol)

conformer: shape | relative energy (kcal/mol)
1: C1-C2-S3-H13 -52°; C1-C2-C4-C5 151°; C2-C4-C5-C6 60° | 0.00
2: C1-C2-S3-H13 53°; C1-C2-C4-C5 148°; C2-C4-C5-C6 177° | 0.24
3: C1-C2-S3-H13 64°; C1-C2-C4-C5 93°; C2-C4-C5-C6 67° | 0.46
4: C1-C2-S3-H13 -55°; C1-C2-C4-C5 64°; C2-C4-C5-C6 43° | 0.74
5: C1-C2-S3-H13 -67°; C1-C2-C4-C5 -52°; C2-C4-C5-C6 74° | 2.98